**Computed deprotonation enthalpy by substituent (isolated molecules, 298.15 K, from a machine-learned potential, ±0.5 kcal/mol)**

substituent	molecule	product	deprotonation enthalpy (kcal/mol)
4-cyanophenyl	C=C(C)C(N)(O)Cc1ccc(C#N)cc1	C=C(C)C([NH-])(O)Cc1ccc(C#N)cc1	366.5
cyano	C=C(C)C(N)(O)CC#N	C=C(C)C([NH-])(O)CC#N	368.6
acetyl	C=C(C)C(N)(O)CC(C)=O	C=C(C)C([NH-])(O)CC(C)=O	374.2
benzyl	C=C(C)C(N)(O)CCc1ccccc1	C=C(C)C([NH-])(O)CCc1ccccc1	374.8
dimethylphosphino	C=C(C)C(N)(O)CP(C)C	C=C(C)C([NH-])(O)CP(C)C	375.5
phenyl	C=C(C)C(N)(O)Cc1ccccc1	C=C(C)C([NH-])(O)Cc1ccccc1	376.0
methoxy	C=C(C)C(N)(O)COC	C=C(C)C([NH-])(O)COC	379.3
H	C=C(C)C(C)(N)O	C=C(C)C(C)([NH-])O	379.4